# Geometry (computed, isolated molecules, Å, at the energy minimum)

48
C14H29N3O2
O 2.0160 -1.1299 0.2659
O -0.9752 -4.5829 1.1371
H -1.6161 -4.9249 -1.4351
H 0.3630 3.8582 2.2436
C -0.3287 -1.2250 -0.4195
H 1.8859 1.8598 1.3795
C -0.6660 -3.7283 0.0388
H 1.6874 5.7610 2.4311
H -0.0373 -1.6820 -1.3776
C 2.2308 1.5611 -0.7205
H -1.3534 -3.2822 -1.9365
H 3.0165 3.8603 2.6534
H 2.3659 2.1854 -1.6068
H 2.2217 -1.6358 -0.5254
C 0.8550 -0.3411 -0.0094
N 1.0860 0.6908 -0.9821
H 1.1576 0.2831 -1.9063
H 3.4220 3.9262 -0.2295
C -2.8025 -1.0597 -1.2770
H -3.4569 -4.2278 0.0645
C -1.5836 -0.3762 -0.6489
C -3.4998 -2.1331 -0.4285
C 0.7650 3.3463 0.3147
H -1.0022 -5.4862 0.8147
H -3.5223 -0.2665 -1.4849
N 0.6047 4.3312 1.3810
H 0.6344 0.1318 0.9494
H -3.3224 -1.9270 0.6269
H -2.5318 -1.4712 -2.2538
H 0.8460 3.8927 -0.6317
C -0.5420 -2.3327 0.6260
H 0.3173 -4.0028 -0.3671
H 1.9605 5.7196 0.6874
H -0.1347 2.7366 0.2500
H 4.1135 2.7678 0.8982
H -4.5786 -2.0395 -0.5635
H -3.7242 -3.8902 -1.6295
C -1.6779 -3.8882 -1.0881
H -1.3109 0.4717 -1.2759
C 3.2262 3.3673 0.6922
N 3.0520 4.3425 1.7629
C 2.0067 2.4702 0.4772
C -3.1371 -3.5874 -0.7591
H 0.3008 -2.3568 1.3142
H 3.1567 0.9946 -0.5698
H -1.8830 0.0428 0.3185
H -1.4283 -2.1245 1.2223
C 1.8233 5.1008 1.5771

Structure: O[C@H]1CCCCC[C@@H]([C@@H](O)NCC2CNCNC2)C1